# Computed tautomeric equilibria (isolated molecules, 298.15 K, machine-learned potential, ±2 kJ/mol)

tautomer A	tautomer B	ΔH (A to B) (kJ/mol)	ΔG (A to B) (kJ/mol)
O=C(CF)CCc1ccccc1	OC(=CCc1ccccc1)CF	39	40
O=C(CF)CCc1ccccc1	OC(=CF)CCc1ccccc1	37	39